# Cup cut from lithium fluoride, Li31F31, heated, 1.5 ps at each temperature, computed

| temperature (K) | bonds left from before heating | pieces | outcome |
| --- | --- | --- | --- |
| 300 | 96% | 1 | bends but holds |
| 700 | 88% | 1 | bends but holds |
| 1100 | 58% | 1 | loses its order and draws into a ball |
| 1600 | 29% | 1 | loses its order |
| 2200 | 11% | 2 | loses its order and sheds a piece |

Pieces at the end of 2200 K: Li30F30 and LiF

* * *

# Dog cut from germanium, Ge55H68, heated, 1.5 ps at each temperature

| temperature (K) | bonds left from before heating | pieces | outcome |
| --- | --- | --- | --- |
| 300 | 100% | 1 | holds its shape |
| 700 | 100% | 1 | holds its shape |
| 1100 | 100% | 1 | holds its shape |
| 1600 | 100% | 1 | holds its shape |
| 2200 | 97% | 1 | holds its shape |

* * *

# Horse cut from zinc oxide, Zn19O19

Root-mean-square spreads of the atoms along three axes (Å): as cut 5.8 × 2.4 × 1.3, relaxed 6.4 × 1.5 × 1.4

Energy released: 26.7 eV, ±2%